Reaction enthalpies from bond strengths, calculated (isolated molecules, 298.15 K, bond dissociation enthalpies in kcal/mol, ±0.5 kcal/mol):

C=CCC1C(=O)NC1SC + hydrogen ([H][H]) → C=CCC1CNC1=O + methanethiol (CS); broken C-S in C=CCC1C(=O)NC1SC 73.6, H-H in hydrogen ([H][H]) 104.1; formed C-H in C=CCC1CNC1=O 98.6, S-H in methanethiol (CS) 86.1; ΔH 177.7 - 184.7 = -7.0 kcal/mol

C=CCC1CC(=O)N1 + chlorine (ClCl) → O=C1CC(CCl)N1 + vinyl chloride (C=CCl); broken C-C in C=CCC1CC(=O)N1 100.7, Cl-Cl in chlorine (ClCl) 57.8; formed C-Cl in O=C1CC(CCl)N1 84.3, C-Cl in vinyl chloride (C=CCl) 94.6; ΔH 158.5 - 178.9 = -20.4 kcal/mol